# Calculated bond lengths and angles (gas phase, atoms numbered as in the SMILES, hydrogens last)

## CC[C@]1(C)[C@@H]([C@H](O)[C@H](C)CC(F)(F)F)[C@H](S)N[C@H]1CO

| bond | length (Å) |
| --- | --- |
| C1-C2 | 1.522 |
| C2-C3 | 1.536 |
| C3-C4 | 1.529 |
| C3-C5 | 1.569 |
| C5-C6 | 1.528 |
| C6-O7 | 1.423 |
| C6-C8 | 1.541 |
| C8-C9 | 1.529 |
| C8-C10 | 1.529 |
| C10-C11 | 1.504 |
| C11-F12 | 1.343 |
| C11-F13 | 1.339 |
| C11-F14 | 1.341 |
| C5-C15 | 1.551 |
| C15-S16 | 1.845 |
| C15-N17 | 1.443 |
| N17-C18 | 1.455 |
| C18-C19 | 1.514 |
| C19-O20 | 1.426 |
| C18-C3 | 1.546 |
| C1-H21 | 1.086 |
| C1-H22 | 1.089 |
| C1-H23 | 1.089 |
| C2-H24 | 1.094 |
| C2-H25 | 1.094 |
| C4-H26 | 1.090 |
| C4-H27 | 1.086 |
| C4-H28 | 1.091 |
| C5-H29 | 1.093 |
| C6-H30 | 1.097 |
| O7-H31 | 0.960 |
| C8-H32 | 1.091 |
| C9-H33 | 1.091 |
| C9-H34 | 1.092 |
| C9-H35 | 1.087 |
| C10-H36 | 1.088 |
| C10-H37 | 1.090 |
| C15-H38 | 1.087 |
| S16-H39 | 1.339 |
| N17-H40 | 1.012 |
| C18-H41 | 1.100 |
| C19-H42 | 1.090 |
| C19-H43 | 1.090 |
| O20-H44 | 0.957 |

| angle | value (degrees) |
| --- | --- |
| C1-C2-C3 | 117.5 |
| C2-C3-C4 | 111.3 |
| C2-C3-C5 | 112.7 |
| C2-C3-C18 | 107.7 |
| C4-C3-C5 | 112.9 |
| C4-C3-C18 | 110.5 |
| C5-C3-C18 | 101.2 |
| C3-C5-C6 | 117.7 |
| C3-C5-C15 | 105.1 |
| C6-C5-C15 | 109.9 |
| C5-C6-O7 | 107.8 |
| C5-C6-C8 | 114.7 |
| O7-C6-C8 | 109.8 |
| C6-C8-C9 | 109.2 |

## CC[C@]1(C)[C@@H]([C@H](O)[C@H](C)CC(F)(F)F)[C@H](S)N[C@@H]1CO

| bond | length (Å) |
| --- | --- |
| C1-C2 | 1.527 |
| C2-C3 | 1.533 |
| C3-C4 | 1.532 |
| C3-C5 | 1.556 |
| C5-C6 | 1.533 |
| C6-O7 | 1.421 |
| C6-C8 | 1.539 |
| C8-C9 | 1.527 |
| C8-C10 | 1.537 |
| C10-C11 | 1.503 |
| C11-F12 | 1.335 |
| C11-F13 | 1.356 |
| C11-F14 | 1.339 |
| C5-C15 | 1.547 |
| C15-S16 | 1.830 |
| C15-N17 | 1.456 |
| N17-C18 | 1.458 |
| C18-C19 | 1.524 |
| C19-O20 | 1.426 |
| C18-C3 | 1.547 |
| C1-H21 | 1.090 |
| C1-H22 | 1.089 |
| C1-H23 | 1.089 |
| C2-H24 | 1.089 |
| C2-H25 | 1.092 |
| C4-H26 | 1.089 |
| C4-H27 | 1.090 |
| C4-H28 | 1.089 |
| C5-H29 | 1.091 |
| C6-H30 | 1.093 |
| O7-H31 | 0.959 |
| C8-H32 | 1.094 |
| C9-H33 | 1.090 |
| C9-H34 | 1.086 |
| C9-H35 | 1.090 |
| C10-H36 | 1.091 |
| C10-H37 | 1.089 |
| C15-H38 | 1.095 |
| S16-H39 | 1.339 |
| N17-H40 | 1.009 |
| C18-H41 | 1.095 |
| C19-H42 | 1.095 |
| C19-H43 | 1.092 |
| O20-H44 | 0.959 |

| angle | value (degrees) |
| --- | --- |
| C1-C2-C3 | 114.8 |
| C2-C3-C4 | 110.7 |
| C2-C3-C5 | 112.4 |
| C2-C3-C18 | 112.8 |
| C4-C3-C5 | 110.9 |
| C4-C3-C18 | 108.0 |
| C5-C3-C18 | 101.7 |
| C3-C5-C6 | 115.5 |
| C3-C5-C15 | 103.7 |
| C6-C5-C15 | 111.5 |
| C5-C6-O7 | 112.8 |
| C5-C6-C8 | 114.5 |
| O7-C6-C8 | 111.9 |
| C6-C8-C9 | 110.0 |

## CC[C@]1(C)[C@H](NN)NCN1C

| bond | length (Å) |
| --- | --- |
| C1-C2 | 1.526 |
| C2-C3 | 1.526 |
| C3-C4 | 1.533 |
| C3-C5 | 1.550 |
| C5-N6 | 1.458 |
| N6-N7 | 1.434 |
| C5-N8 | 1.455 |
| N8-C9 | 1.457 |
| C9-N10 | 1.460 |
| N10-C11 | 1.450 |
| N10-C3 | 1.479 |
| C1-H12 | 1.091 |
| C1-H13 | 1.089 |
| C1-H14 | 1.089 |
| C2-H15 | 1.092 |
| C2-H16 | 1.090 |
| C4-H17 | 1.090 |
| C4-H18 | 1.088 |
| C4-H19 | 1.090 |
| C5-H20 | 1.093 |
| N6-H21 | 1.011 |
| N7-H22 | 1.017 |
| N7-H23 | 1.011 |
| N8-H24 | 1.009 |
| C9-H25 | 1.093 |
| C9-H26 | 1.101 |
| C11-H27 | 1.098 |
| C11-H28 | 1.088 |
| C11-H29 | 1.090 |

| angle | value (degrees) |
| --- | --- |
| C1-C2-C3 | 114.5 |
| C2-C3-C4 | 111.1 |
| C2-C3-C5 | 113.4 |
| C2-C3-N10 | 110.2 |
| C4-C3-C5 | 109.2 |
| C4-C3-N10 | 112.8 |
| C5-C3-N10 | 99.7 |
| C3-C5-N6 | 118.1 |
| C3-C5-N8 | 102.4 |
| N6-C5-N8 | 111.1 |
| C5-N6-N7 | 116.4 |
| C5-N8-C9 | 108.8 |
| N8-C9-N10 | 105.5 |
| C9-N10-C11 | 112.0 |

## CC[C@]1(C)[C@@H](NN)NCN1C

| bond | length (Å) |
| --- | --- |
| C1-C2 | 1.522 |
| C2-C3 | 1.532 |
| C3-C4 | 1.532 |
| C3-C5 | 1.547 |
| C5-N6 | 1.458 |
| N6-N7 | 1.426 |
| C5-N8 | 1.475 |
| N8-C9 | 1.457 |
| C9-N10 | 1.452 |
| N10-C11 | 1.446 |
| N10-C3 | 1.471 |
| C1-H12 | 1.088 |
| C1-H13 | 1.089 |
| C1-H14 | 1.089 |
| C2-H15 | 1.093 |
| C2-H16 | 1.093 |
| C4-H17 | 1.090 |
| C4-H18 | 1.089 |
| C4-H19 | 1.089 |
| C5-H20 | 1.091 |
| N6-H21 | 1.009 |
| N7-H22 | 1.009 |
| N7-H23 | 1.018 |
| N8-H24 | 1.008 |
| C9-H25 | 1.101 |
| C9-H26 | 1.090 |
| C11-H27 | 1.098 |
| C11-H28 | 1.090 |
| C11-H29 | 1.089 |

| angle | value (degrees) |
| --- | --- |
| C1-C2-C3 | 115.9 |
| C2-C3-C4 | 108.0 |
| C2-C3-C5 | 111.3 |
| C2-C3-N10 | 111.5 |
| C4-C3-C5 | 112.3 |
| C4-C3-N10 | 113.6 |
| C5-C3-N10 | 100.1 |
| C3-C5-N6 | 114.7 |
| C3-C5-N8 | 105.0 |
| N6-C5-N8 | 114.4 |
| C5-N6-N7 | 115.7 |
| C5-N8-C9 | 107.1 |
| N8-C9-N10 | 105.0 |
| C9-N10-C11 | 113.4 |